**Enthalpies of isomers of C8H11Cl (computed, isolated molecules, 298.15 K, ±0.8 kJ/mol)**

isomer	ΔH relative to the lowest isomer listed (kJ/mol)
CC[C@H]1C=C[C@@H](Cl)C=C1	0
CC[C@H]1C=C[C@H](Cl)C=C1	1